## Computed conformers (isolated molecules, atoms numbered as in the SMILES, hydrogens last, ±0.004 eV)

### C[P@](c1nc2nc(C#N)nc([Si](C)(C)C)c2o1)[C@H](N)F

conformer: shape | relative energy (eV)
1: C1-P2-C3-N4 -150°; N10-C11-Si12-C13 -179°; C1-P2-C18-N19 168°; P2-C18-N19-H34 173°; hydrogen bond N19-H···N4 2.20 Å | 0.000
2: C1-P2-C3-N4 29°; N10-C11-Si12-C13 -168°; C1-P2-C18-N19 174°; P2-C18-N19-H34 173° | 0.041
3: C1-P2-C3-N4 1°; N10-C11-Si12-C13 -173°; C1-P2-C18-N19 -80°; P2-C18-N19-H34 174° | 0.045
4: C1-P2-C3-N4 1°; N10-C11-Si12-C13 0°; C1-P2-C18-N19 -80°; P2-C18-N19-H34 -61° | 0.047
5: C1-P2-C3-N4 20°; N10-C11-Si12-C13 -55°; C1-P2-C18-N19 50°; P2-C18-N19-H34 -59° | 0.079

### C[P@](c1nc2nc(C#N)nc([Si](C)(C)C)c2o1)[C@@H](N)F

1: C1-P2-C3-N4 10°; N10-C11-Si12-C13 174°; C1-P2-C18-N19 176°; P2-C18-N19-H34 56° | 0.000
2: C1-P2-C3-N4 -4°; N10-C11-Si12-C13 10°; C1-P2-C18-N19 173°; P2-C18-N19-H34 57° | 0.002
3: C1-P2-C3-N4 -127°; N10-C11-Si12-C13 171°; C1-P2-C18-N19 63°; P2-C18-N19-H34 66°; hydrogen bond N19-H···N4 2.21 Å | 0.040
4: C1-P2-C3-N4 -121°; N10-C11-Si12-C13 -4°; C1-P2-C18-N19 60°; P2-C18-N19-H34 -171°; hydrogen bond N19-H···N4 2.19 Å | 0.049
5: C1-P2-C3-N4 20°; N10-C11-Si12-C13 0°; C1-P2-C18-N19 53°; P2-C18-N19-H34 63° | 0.067

### C[P@](c1ncon1)[C@H](Br)[Si@](C)(CNO)CS(N)(=O)=O

1: C1-P2-C3-N4 41°; C1-P2-C8-Br9 44°; P2-C8-Si10-C11 66°; C8-Si10-C12-N13 -165°; Si10-C12-N13-O14 -62°; hydrogen bond O14-H···O18 1.92 Å | 0.000
2: C1-P2-C3-N4 40°; C1-P2-C8-Br9 39°; P2-C8-Si10-C11 -176°; C8-Si10-C12-N13 -173°; Si10-C12-N13-O14 -57°; hydrogen bond O14-H···O19 1.95 Å | 0.028
3: C1-P2-C3-N4 -162°; C1-P2-C8-Br9 45°; P2-C8-Si10-C11 -55°; C8-Si10-C12-N13 170°; Si10-C12-N13-O14 149°; hydrogen bond O14-H···O19 2.09 Å | 0.072
4: C1-P2-C3-N4 -161°; C1-P2-C8-Br9 45°; P2-C8-Si10-C11 62°; C8-Si10-C12-N13 -173°; Si10-C12-N13-O14 -158° | 0.073
5: C1-P2-C3-N4 169°; C1-P2-C8-Br9 -77°; P2-C8-Si10-C11 -87°; C8-Si10-C12-N13 170°; Si10-C12-N13-O14 148°; hydrogen bond O14-H···O19 2.07 Å | 0.166

### C[P@](c1ncon1)[C@H](Br)[Si@@](C)(CNO)CS(N)(=O)=O

1: C1-P2-C3-N4 -36°; C1-P2-C8-Br9 -73°; P2-C8-Si10-C11 36°; C8-Si10-C12-N13 52°; Si10-C12-N13-O14 -167° | 0.000
2: C1-P2-C3-N4 41°; C1-P2-C8-Br9 41°; P2-C8-Si10-C11 56°; C8-Si10-C12-N13 44°; Si10-C12-N13-O14 31°; hydrogen bond O14-H···O19 2.14 Å | 0.044
3: C1-P2-C3-N4 -162°; C1-P2-C8-Br9 46°; P2-C8-Si10-C11 64°; C8-Si10-C12-N13 171°; Si10-C12-N13-O14 164°; hydrogen bond N13-H···O19 2.08 Å | 0.079
4: C1-P2-C3-N4 175°; C1-P2-C8-Br9 -69°; P2-C8-Si10-C11 43°; C8-Si10-C12-N13 43°; Si10-C12-N13-O14 -175°; hydrogen bond N13-H···O18 2.13 Å | 0.097
5: C1-P2-C3-N4 132°; C1-P2-C8-Br9 -69°; P2-C8-Si10-C11 171°; C8-Si10-C12-N13 -159°; Si10-C12-N13-O14 -174°; hydrogen bond N13-H···O18 2.14 Å | 0.145

### C[P@](c1nnco1)[C@](C#N)(OCc1cnco1)S(N)(=O)=O

1: C1-P2-C3-N4 -8°; C1-P2-C8-C9 59°; P2-C8-O11-C12 154°; C8-O11-C12-C13 172°; O11-C12-C13-C14 -107° | 0.000
2: C1-P2-C3-N4 -96°; C1-P2-C8-C9 162°; P2-C8-O11-C12 138°; C8-O11-C12-C13 160°; O11-C12-C13-C14 108° | 0.044
3: C1-P2-C3-N4 10°; C1-P2-C8-C9 165°; P2-C8-O11-C12 146°; C8-O11-C12-C13 -78°; O11-C12-C13-C14 -48° | 0.049
4: C1-P2-C3-N4 -172°; C1-P2-C8-C9 58°; P2-C8-O11-C12 -62°; C8-O11-C12-C13 -108°; O11-C12-C13-C14 113°; hydrogen bond N19-H···N4 2.01 Å | 0.064

### C[P@](c1nncs1)[C@H](NN)S(=O)(=O)[C@H]1CCC[C@@H](C(=O)O)C1

1: C1-P2-C3-N4 -159°; C1-P2-C8-N9 34°; P2-C8-N9-N10 160°; C8-N9-N10-H29 40°; P2-C8-S11-O12 51°; S11 on C14 equatorial; C19 on C18 equatorial; hydrogen bond N10-H···O13 2.21 Å | 0.000
2: C1-P2-C3-N4 -112°; C1-P2-C8-N9 43°; P2-C8-N9-N10 128°; C8-N9-N10-H29 162°; P2-C8-S11-O12 68°; S11 on C14 equatorial; C19 on C18 equatorial | 0.177
3: C1-P2-C3-N4 -54°; C1-P2-C8-N9 -67°; P2-C8-N9-N10 174°; C8-N9-N10-H29 93°; P2-C8-S11-O12 -24°; S11 on C14 equatorial; C19 on C18 equatorial | 0.181
4: C1-P2-C3-N4 -28°; C1-P2-C8-N9 -82°; P2-C8-N9-N10 138°; C8-N9-N10-H29 132°; P2-C8-S11-O12 150°; S11 on C14 equatorial; C19 on C18 equatorial | 0.297
5: C1-P2-C3-N4 -32°; C1-P2-C8-N9 44°; P2-C8-N9-N10 103°; C8-N9-N10-H29 -96°; P2-C8-S11-O12 -61° | 0.341